Calculated positions (Å) and forces (kcal/mol/Å, ±0.2), a distorted molecule. Atoms in the order of the SMILES, hydrogens last

C=C[C@H](S/C=C/Cl)[S@@](C)=O

Energy above the relaxed shape: 132.5 kcal/mol

19
positions, forces
C -0.115 0.236 -3.027 53.7 -178.1 66.2
C 0.206 -0.458 -1.711 -63.9 126.5 -186.8
C 0.029 0.251 -0.522 -0.4 -43.3 42.8
S 1.314 -0.435 0.533 -0.3 40.4 41.6
C 1.233 0.909 1.723 54.7 71.7 78.1
C 2.455 1.589 2.298 -100.7 -224.0 -225.2
Cl 2.633 2.560 3.413 12.5 140.5 156.4
S -1.736 0.015 0.140 -3.3 -94.0 -329.5
C -1.940 -1.778 0.258 116.9 116.4 115.0
O -1.780 0.540 1.339 -14.1 126.7 321.7
H -0.021 -0.482 -3.965 -6.6 44.5 45.6
H -0.416 1.208 -3.129 -12.5 52.9 -0.3
H 0.364 -1.434 -1.685 20.3 -96.8 -8.1
H 0.272 1.223 -0.800 -8.5 51.2 14.5
H 0.227 1.281 2.156 36.4 -23.4 -23.7
H 3.327 1.137 1.828 6.2 7.9 3.5
H -2.839 -1.950 0.563 -119.2 -21.2 55.7
H -1.792 -2.165 -0.566 27.6 -83.4 -195.3
H -1.096 -2.069 0.844 1.2 -14.5 27.8